Computed conformers (isolated molecules, atoms numbered as in the SMILES, hydrogens last, from a machine-learned potential, ±0.4 kJ/mol)

**C=CCC=C=O**

conformer: shape | energy above the lowest (kJ/mol)
1: C1-C2-C3-C4 -7°; C2-C3-C4-C5 116° | 0.00
2: C1-C2-C3-C4 -119°; C2-C3-C4-C5 -118° | 0.07
3: C1-C2-C3-C4 -124°; C2-C3-C4-C5 112° | 2.89

**CCC=C=O**

conformer: shape; energy above the lowest (kJ/mol)
1: C1-C2-C3-C4 116°; 0.00
2: C1-C2-C3-C4 -1°; 0.00